Calculated positions (pm) and forces (nN, ±0.014), a distorted molecule. Atoms in the order of the SMILES, hydrogens last

**CC(=O)N[C@@H]1CCC[C@H](C=[N+]=[N-])C1**

Energy above the relaxed shape: 71 zJ

{"atoms": ["C", "C", "O", "N", "C", "C", "C", "C", "C", "C", "N", "N", "C", "H", "H", "H", "H", "H", "H", "H", "H", "H", "H", "H", "H", "H", "H", "H"],
 "positions": [[185.7, 261.9, -283.2], [78.3, 210.1, -184.7], [-35.6, 248.2, -198.2], [121.5, 128.1, -86.6], [29.6, 72.1, 13.5], [105.5, 28.5, 136.1], [10.7, -26.9, 237.3], [-73.3, -147.7, 178.1], [-147.1, -100.9, 56.4], [-228.1, -212.4, -5.6], [-204.4, -334.2, 23.0], [-185.7, -445.6, 51.6], [-53.3, -43.2, -43.5], [165.1, 215.5, -377.5], [181.4, 366.0, -290.1], [286.6, 228.3, -252.9], [218.2, 100.6, -86.4], [-38.1, 151.1, 31.8], [161.3, 112.7, 176.5], [179.1, -44.6, 107.9], [-58.4, 44.1, 273.9], [69.2, -67.9, 326.8], [-139.9, -183.2, 251.4], [-2.4, -225.7, 151.4], [-216.9, -22.8, 87.8], [-306.7, -194.1, -77.0], [18.7, -120.7, -80.8], [-100.8, -4.6, -136.8]],
 "forces": [[0.759, -3.869, 2.231], [2.034, 1.552, -1.494], [-1.501, -0.225, 0.496], [-0.331, -0.819, 0.597], [1.179, -0.872, -1.843], [-0.069, 1.531, -0.181], [0.895, -4.97, 1.756], [3.059, 2.662, 0.033], [-1.537, -0.844, -0.205], [-0.451, 1.771, -0.203], [0.386, -4.597, 1.147], [-0.293, 3.016, -0.805], [2.493, 0.652, -3.273], [-0.28, -0.051, -1.021], [-0.24, 2.339, -0.172], [-0.604, 0.544, -0.219], [-0.114, -0.041, 0.039], [-1.258, 1.541, 1.069], [0.033, 0.281, 0.181], [0.5, -0.91, -0.262], [-0.997, 1.665, 0.588], [-1.273, 1.045, -1.737], [-1.274, -0.902, 1.496], [0.012, -0.435, -0.031], [-0.201, 0.054, -0.04], [0.018, -0.088, -0.117], [-0.817, 0.496, 0.699], [-0.129, -0.524, 1.269]]}

Bond to hydrogen, length, relaxed length, force on H away from its neighbour:
C1–H14 107.1 108.9 0.975
C1–H15 104.4 108.7 2.353
C1–H16 110.6 108.8 -0.776
N4–H17 100.5 100.4 -0.098
C5–H18 105.6 109.3 2.144
C6–H19 108.8 109.1 0.302
C6–H20 107.5 109.6 1.030
C7–H21 105.6 109.3 1.975
C7–H22 114.5 109.0 -2.382
C8–H23 105.2 109.1 2.153
C8–H24 108.7 109.5 0.327
C9–H25 109.4 109.6 0.155
C10–H26 107.8 107.8 0.049
C13–H27 112.2 109.4 -1.100
C13–H28 111.6 109.0 -1.187